## Computed electron affinities of radicals (isolated molecules, 298.15 K, ±2 kJ/mol)

radical	anion	electron affinity (kJ/mol)
[O]c1cc(F)n[nH]1	[O-]c1cc(F)n[nH]1	243.5
CC(C)(C)c1cc([S])cc(C(=O)O)c1	CC(C)(C)c1cc([S-])cc(C(=O)O)c1	253.2
OC1=CC(F)=N[N]1	Oc1cc(F)n[n-]1	275.0
COC(O)(n1cnnn1)C1([CH]C(=O)n2ccnn2)CCCN1	COC(O)(n1cnnn1)C1([CH-]C(=O)n2ccnn2)CCCN1	311.6
CC(C)(C)c1cc(S)cc(C([O])=O)c1	CC(C)(C)c1cc(S)cc(C(=O)[O-])c1	361.1